Calculated conformers of COC[P@@](C)c1nc(NO)n[nH]1 (isolated molecules, atoms numbered as in the SMILES, hydrogens last, machine-learned potential, ±0.004 eV)

conformer,shape,relative energy (eV)
1,C1-O2-C3-P4 174°; O2-C3-P4-C5 -49°; C3-P4-C6-N7 157°; N7-C8-N9-O10 -57°; C8-N9-O10-H22 107°; hydrogen bond N12-H···O2 2.06 Å,0.000
2,C1-O2-C3-P4 177°; O2-C3-P4-C5 -48°; C3-P4-C6-N7 154°; N7-C8-N9-O10 56°; C8-N9-O10-H22 -106°; hydrogen bond N12-H···O2 2.07 Å,0.000
3,C1-O2-C3-P4 175°; O2-C3-P4-C5 -49°; C3-P4-C6-N7 155°; N7-C8-N9-O10 -144°; C8-N9-O10-H22 -108°; hydrogen bond N12-H···O2 2.07 Å,0.002